Calculated effects of one substituent (isolated molecules, 298.15 K, from a machine-learned potential, ±2 kJ/mol):

**Bond dissociation enthalpy**

{"substituent": "mercapto", "molecule": "CN(CN)C(=O)CS", "product": "C[N]C(=O)CS + [CH2]N", "bond_dissociation_enthalpy_kj_per_mol": 357}
{"substituent": "acetoxy", "molecule": "CC(=O)OCC(=O)N(C)CN", "product": "C[N]C(=O)COC(C)=O + [CH2]N", "bond_dissociation_enthalpy_kj_per_mol": 357}
{"substituent": "H", "molecule": "CC(=O)N(C)CN", "product": "C[N]C(C)=O + [CH2]N", "bond_dissociation_enthalpy_kj_per_mol": 358}
{"substituent": "vinyl", "molecule": "C=CCC(=O)N(C)CN", "product": "C=CCC(=O)[N]C + [CH2]N", "bond_dissociation_enthalpy_kj_per_mol": 361}
{"substituent": "methylthio", "molecule": "CSCC(=O)N(C)CN", "product": "C[N]C(=O)CSC + [CH2]N", "bond_dissociation_enthalpy_kj_per_mol": 361}
{"substituent": "benzyl", "molecule": "CN(CN)C(=O)CCc1ccccc1", "product": "C[N]C(=O)CCc1ccccc1 + [CH2]N", "bond_dissociation_enthalpy_kj_per_mol": 361}
{"substituent": "phenyl", "molecule": "CN(CN)C(=O)Cc1ccccc1", "product": "C[N]C(=O)Cc1ccccc1 + [CH2]N", "bond_dissociation_enthalpy_kj_per_mol": 362}
{"substituent": "4-methylphenyl", "molecule": "Cc1ccc(CC(=O)N(C)CN)cc1", "product": "C[N]C(=O)Cc1ccc(C)cc1 + [CH2]N", "bond_dissociation_enthalpy_kj_per_mol": 362}
{"substituent": "cyano", "molecule": "CN(CN)C(=O)CC#N", "product": "C[N]C(=O)CC#N + [CH2]N", "bond_dissociation_enthalpy_kj_per_mol": 364}
{"substituent": "nitro", "molecule": "CN(CN)C(=O)C[N+](=O)[O-]", "product": "C[N]C(=O)C[N+](=O)[O-] + [CH2]N", "bond_dissociation_enthalpy_kj_per_mol": 365}
{"substituent": "acetyl", "molecule": "CC(=O)CC(=O)N(C)CN", "product": "C[N]C(=O)CC(C)=O + [CH2]N", "bond_dissociation_enthalpy_kj_per_mol": 367}
{"substituent": "methoxycarbonyl", "molecule": "COC(=O)CC(=O)N(C)CN", "product": "C[N]C(=O)CC(=O)OC + [CH2]N", "bond_dissociation_enthalpy_kj_per_mol": 368}

**Deprotonation enthalpy**

{"substituent": "acetoxy", "molecule": "CC(=O)Oc1cc(F)[nH]n1", "product": "CC(=O)Oc1cc(F)[n-]n1", "deprotonation_enthalpy_kj_per_mol": 1398}
{"substituent": "chloro", "molecule": "Fc1cc(Cl)n[nH]1", "product": "Fc1cc(Cl)n[n-]1", "deprotonation_enthalpy_kj_per_mol": 1401}
{"substituent": "ethynyl", "molecule": "C#Cc1cc(F)[nH]n1", "product": "C#Cc1cc(F)[n-]n1", "deprotonation_enthalpy_kj_per_mol": 1405}
{"substituent": "mercapto", "molecule": "Fc1cc(S)n[nH]1", "product": "Fc1cc(S)n[n-]1", "deprotonation_enthalpy_kj_per_mol": 1414}
{"substituent": "methylthio", "molecule": "CSc1cc(F)[nH]n1", "product": "CSc1cc(F)[n-]n1", "deprotonation_enthalpy_kj_per_mol": 1421}
{"substituent": "methoxy", "molecule": "COc1cc(F)[nH]n1", "product": "COc1cc(F)[n-]n1", "deprotonation_enthalpy_kj_per_mol": 1438}
{"substituent": "H", "molecule": "Fc1ccn[nH]1", "product": "Fc1ccn[n-]1", "deprotonation_enthalpy_kj_per_mol": 1441}
{"substituent": "amino", "molecule": "Nc1cc(F)[nH]n1", "product": "Nc1cc(F)[n-]n1", "deprotonation_enthalpy_kj_per_mol": 1447}